Conformers, calculated (gas phase, atoms numbered as in the SMILES, hydrogens last, from a machine-learned potential, ±0.1 kcal/mol):

**NCNNc1ccsc1**

| conformer | shape | energy above the lowest (kcal/mol) |
| --- | --- | --- |
| 1 | H10-N1-C2-N3 53°; N1-C2-N3-N4 74°; C2-N3-N4-C5 91°; N3-N4-C5-C6 165° | 0.00 |
| 2 | H10-N1-C2-N3 -140°; N1-C2-N3-N4 57°; C2-N3-N4-C5 172°; N3-N4-C5-C6 166° | 0.75 |
| 3 | H10-N1-C2-N3 -144°; N1-C2-N3-N4 -57°; C2-N3-N4-C5 -159°; N3-N4-C5-C6 40° | 1.44 |
| 4 | H10-N1-C2-N3 52°; N1-C2-N3-N4 74°; C2-N3-N4-C5 98°; N3-N4-C5-C6 -34° | 1.46 |
| 5 | H10-N1-C2-N3 60°; N1-C2-N3-N4 -71°; C2-N3-N4-C5 152°; N3-N4-C5-C6 -39° | 1.50 |

**C=C[C@@H](N/C=C/CCO)P(C)C**

| conformer | shape | energy above the lowest (kcal/mol) |
| --- | --- | --- |
| 1 | C1-C2-C3-N4 130°; C2-C3-N4-C5 -67°; C3-N4-C5-C6 -13°; C5-C6-C7-C8 106°; C6-C7-C8-O9 -61° | 0.00 |
| 2 | C1-C2-C3-N4 -13°; C2-C3-N4-C5 -71°; C3-N4-C5-C6 -7°; C5-C6-C7-C8 107°; C6-C7-C8-O9 -62° | 0.13 |
| 3 | C1-C2-C3-N4 115°; C2-C3-N4-C5 -63°; C3-N4-C5-C6 136°; C5-C6-C7-C8 102°; C6-C7-C8-O9 -62° | 0.27 |
| 4 | C1-C2-C3-N4 130°; C2-C3-N4-C5 -67°; C3-N4-C5-C6 -14°; C5-C6-C7-C8 117°; C6-C7-C8-O9 63° | 2.05 |
| 5 | C1-C2-C3-N4 -8°; C2-C3-N4-C5 -74°; C3-N4-C5-C6 -9°; C5-C6-C7-C8 110°; C6-C7-C8-O9 176° | 2.28 |

**C=C[C@@H](N/C=C\CCO)P(C)C**

| conformer | shape | energy above the lowest (kcal/mol) |
| --- | --- | --- |
| 1 | C1-C2-C3-N4 -6°; C2-C3-N4-C5 -75°; C3-N4-C5-C6 149°; C5-C6-C7-C8 85°; C6-C7-C8-O9 -63° | 0.00 |
| 2 | C1-C2-C3-N4 138°; C2-C3-N4-C5 -162°; C3-N4-C5-C6 -152°; C5-C6-C7-C8 87°; C6-C7-C8-O9 -60° | 0.52 |
| 3 | C1-C2-C3-N4 131°; C2-C3-N4-C5 -65°; C3-N4-C5-C6 145°; C5-C6-C7-C8 84°; C6-C7-C8-O9 -65° | 2.36 |
| 4 | C1-C2-C3-N4 -4°; C2-C3-N4-C5 -75°; C3-N4-C5-C6 163°; C5-C6-C7-C8 -78°; C6-C7-C8-O9 -55° | 2.45 |
| 5 | C1-C2-C3-N4 138°; C2-C3-N4-C5 -64°; C3-N4-C5-C6 -150°; C5-C6-C7-C8 -85°; C6-C7-C8-O9 177° | 2.89 |

**CC(C)(C)[C@@H]1CC[C@@H](S(C)(=O)=O)C[C@@H]1C#N**

| conformer | shape | energy above the lowest (kcal/mol) |
| --- | --- | --- |
| 1 | C1-C2-C5-C6 168°; C7-C8-S9-C10 -169°; C2 on C5 equatorial; S9 on C8 equatorial; C15 on C14 axial | 0.00 |
| 2 | C1-C2-C5-C6 -75°; C7-C8-S9-C10 62°; C2 on C5 equatorial; S9 on C8 equatorial; C15 on C14 axial | 1.40 |
| 3 | C1-C2-C5-C6 -69°; C7-C8-S9-C10 -70° | 5.73 |

**CC(C)(C)[C@@H]1CC[C@H](S(C)(=O)=O)C[C@H]1C#N**

| conformer | shape | energy above the lowest (kcal/mol) |
| --- | --- | --- |
| 1 | C1-C2-C5-C6 -50°; C7-C8-S9-C10 70° | 0.00 |
| 2 | C1-C2-C5-C6 -41°; C7-C8-S9-C10 170°; C2 on C5 axial; S9 on C8 equatorial; C15 on C14 axial | 0.42 |
| 3 | C1-C2-C5-C6 -66°; C7-C8-S9-C10 168° | 0.97 |
| 4 | C1-C2-C5-C6 174°; C7-C8-S9-C10 59° | 1.57 |

**C#CC/C=C/c1cccc([N+](=O)[O-])c1**

| conformer | shape | energy above the lowest (kcal/mol) |
| --- | --- | --- |
| 1 | C2-C3-C4-C5 0°; C4-C5-C6-C7 167°; C9-C10-N11-O12 179° | 0.00 |
| 2 | C2-C3-C4-C5 0°; C4-C5-C6-C7 -14°; C9-C10-N11-O12 179° | 0.25 |
| 3 | C2-C3-C4-C5 123°; C4-C5-C6-C7 168°; C9-C10-N11-O12 177° | 0.88 |
| 4 | C2-C3-C4-C5 124°; C4-C5-C6-C7 16°; C9-C10-N11-O12 -1° | 0.89 |
| 5 | C2-C3-C4-C5 -125°; C4-C5-C6-C7 10°; C9-C10-N11-O12 0° | 0.93 |